## Geometry, computed (isolated molecules, Å, at the energy minimum)

19
C7H8N4
C -0.1193 2.3979 2.3482
C 1.0532 -1.0334 -1.7465
N 1.2706 1.9741 0.5617
C -0.3614 -1.1034 -0.1951
C -0.2643 -1.8718 -1.5307
C -0.6938 0.6904 1.0690
C 0.3530 0.0384 -0.8722
N -1.3860 -0.4193 0.5962
N 0.9659 2.7083 1.6703
H -0.1845 -2.9537 -1.4849
H 0.3477 -1.5943 0.4839
H -1.0278 -1.5704 -2.2445
H 1.3115 -0.7533 -2.7619
N -1.0055 1.3945 2.1236
H -0.3166 3.0214 3.2086
H -1.9208 -0.9165 1.2928
H -0.3936 0.4938 -1.5357
C 0.4678 0.9938 0.2703
H 1.9040 -1.4966 -1.2530

Structure: c1nnc2c(n1)N[C@H]1CC[C@H]21

19
C7H8N4
C 2.1145 0.0118 -2.3313
H -1.8176 0.0854 -1.7436
H 2.6687 -0.1864 -3.2380
C -1.4416 -0.9394 1.0812
H -1.1792 -1.7492 0.4022
H 0.5826 -1.1780 2.0636
C 0.1811 0.2978 -1.3074
C -0.0273 0.7192 1.0347
C -1.4035 0.4329 0.3588
C -0.2541 -0.4910 1.9697
H -2.3668 -1.1907 1.5934
N 2.8530 0.1826 -1.2533
C 0.9161 0.4816 -0.1061
H -0.5717 -0.1764 2.9607
N 2.2150 0.4270 -0.0719
H 0.1325 1.6882 1.5019
H -2.2162 1.1058 0.6161
N 0.7650 0.0453 -2.4543
N -1.1505 0.4337 -1.0767

Structure: c1nnc2c(n1)N[C@H]1CC[C@@H]21

44
C13H20BrN7O3
H 0.3346 -0.0873 3.7553
H 2.1519 -0.7391 -0.2695
O -0.6441 -0.2082 -0.7580
C -0.4656 -3.8478 -0.4843
H -0.1189 1.9524 -2.5221
C -0.8192 -1.5102 -0.3850
C 0.2245 1.9654 -0.3819
H 0.8224 -0.1646 -2.6148
H 0.5237 -2.4166 -1.7793
N -1.3169 -4.0848 0.4952
H 2.1574 1.2297 -3.9082
N -1.9658 -3.0566 1.0610
H 2.5626 2.6788 -1.2876
H -0.0954 -1.7520 3.3285
C -1.7360 -1.8169 0.6521
N 0.5758 0.2130 1.2459
C 1.8241 -0.0150 -2.2004
H 0.0188 -4.7207 -0.8973
Br 4.3646 1.1600 -2.8352
H -1.9731 2.2393 -0.7629
H -3.9935 -1.8957 1.7105
C 1.9615 2.5201 -2.1823
N 1.7701 0.0648 -0.7540
N -2.3931 -0.7958 1.3126
H 0.1059 3.5277 -1.8050
H -2.5515 0.0350 0.7663
C -0.1801 -2.5640 -0.9740
H -3.0207 2.5574 2.3207
N -1.5117 2.3681 1.2303
H -0.1495 0.6993 1.7535
C 0.4806 2.5028 -1.7926
C 1.1602 -0.8443 1.8947
C 2.4087 1.2305 -2.8496
C -1.2013 2.2254 0.0036
H 1.5344 -1.3977 3.9079
H -3.1355 -1.4703 2.9992
C 0.5530 0.4682 -0.1659
H 2.4206 -0.8809 -2.4814
H 0.8802 2.4970 0.3091
O 1.9658 -1.6046 1.3843
H 2.1659 3.3500 -2.8574
O -2.8987 2.5096 1.3692
N -3.5036 -1.1091 2.1279
C 0.7067 -1.0125 3.3210

Structure: CC(=O)N[C@]1(Oc2ccnnc2NN)NC[C@H](Br)CC[C@H]1/C=N/O

44
C13H20BrN7O3
C -3.1394 -0.6221 1.6708
O -0.0739 1.0368 -0.7250
O 1.9655 -0.3939 1.5213
C 2.1199 1.9721 -0.4224
C -3.3821 0.4417 0.6189
C -1.2186 -0.8242 -2.3314
N 2.9695 2.8178 0.1440
N -0.7776 -1.8391 -2.9659
N 2.6086 1.1153 -1.3814
C -1.6467 -0.9440 1.9071
H 2.0271 0.3133 -1.5505
H 2.2896 -3.1304 -0.2155
H -1.4551 -0.9374 2.9783
N 2.5333 3.6986 1.0540
H -2.8821 1.3388 0.9833
Br -4.1143 -2.2670 1.2254
H 0.5286 -1.9118 -0.8337
H -1.3402 0.0519 -2.9557
H -0.3325 -3.6377 -2.7261
C -2.8823 0.1132 -0.7882
H -1.4153 -1.9530 1.5540
H 3.4973 -1.8456 -0.3899
H -3.6532 -0.4433 -1.3232
H 4.3251 0.9476 -0.4220
C 0.7482 1.9318 -0.0832
C -0.4290 -0.1863 -0.0568
H 0.9693 4.4630 2.1037
H 4.4587 1.4854 -1.9331
H -0.7378 2.8758 1.1167
N 0.6598 -1.1564 -0.1763
C 0.2998 2.8474 0.8223
O -0.5965 -2.9505 -2.1094
C 1.2520 3.7213 1.3703
C 1.7623 -1.2005 0.6257
H -4.4496 0.6562 0.5758
H 0.0673 0.1690 1.8400
H 3.2530 -2.6013 1.1884
H -2.7291 1.0473 -1.3300
C -1.6067 -0.7314 -0.8793
H -1.8149 -1.7393 -0.5213
N 3.9856 0.7915 -1.3681
N -0.7908 0.0707 1.3076
C 2.7532 -2.2798 0.2800
H -3.6055 -0.3111 2.6008

Structure: CC(=O)N[C@]1(Oc2ccnnc2NN)NC[C@H](Br)CC[C@H]1/C=N\O

44
C13H20BrN7O3
H 3.0581 0.9069 2.9263
N -1.4300 -4.4333 0.3256
C 1.1015 0.2884 2.3625
N -1.3817 0.4723 -0.2861
H 0.9715 -4.2853 -3.0943
C -0.1619 -2.9481 -0.9153
C -0.8440 -2.2997 1.2702
O -0.9907 0.0623 -2.4838
H 0.6682 3.3800 -1.5898
H -2.0717 0.4760 0.4448
N 0.3230 -3.5144 -3.1932
C -3.2697 0.1431 -1.7646
H -3.5126 0.5383 -2.7460
H 2.7309 0.4284 0.0057
H -2.0164 -3.8726 2.1878
N -0.0887 0.6463 1.6034
C -1.7787 0.2277 -1.5678
O 0.5617 -0.8521 -0.1074
O -0.7890 4.5792 -0.2005
H -3.5605 -0.9069 -1.7379
H 0.7966 -0.0457 3.3542
C 0.8975 1.3846 -0.6171
H -0.5992 -3.9335 -3.1108
Br 1.6092 2.6070 3.9476
H -0.3667 1.6086 1.7701
C 2.1603 1.3681 2.5210
H 0.9531 0.9731 -1.6236
H 3.4913 2.5729 1.3727
H 1.8255 3.0635 1.2554
N 0.5193 -2.6701 -2.0769
C -1.4665 -3.5593 1.3114
C 0.3422 2.7706 -0.7490
N -0.4474 3.2600 0.1210
H 0.4927 -1.6939 -2.3327
H 1.5658 -0.5649 1.8690
C 2.4756 2.1907 1.2740
C -0.0164 0.4269 0.1699
C 2.3339 1.4425 -0.0538
H -0.9051 -1.6135 2.0998
H -3.8246 0.6808 -0.9992
N -0.7749 -4.1187 -0.8026
H -1.3581 4.8360 0.5286
C -0.1647 -1.9851 0.1269
H 2.9415 1.9633 -0.7958

Structure: CC(=O)N[C@]1(Oc2ccnnc2NN)NC[C@H](Br)CC[C@@H]1/C=N/O